Heats of reaction, computed (gas phase, 298.15 K, from a machine-learned potential, ±0.7 kcal/mol)

| reaction | type | ΔH (kcal/mol) | Gibbs energy of reaction (kcal/mol) |
| --- | --- | --- | --- |
| C=CC=CC=Cc1ccc(F)cc1 + [H][H] (hydrogen) → CCC=CC=Cc1ccc(F)cc1 | hydrogenation of the C=C bond | -25.4 | -17.0 |
| C=CC=CC=Cc1ccc(F)cc1 + C=CC=C (1,3-butadiene) → C=CC1CC=CCC1C=Cc1ccc(F)cc1 | Diels-Alder reaction with 1,3-butadiene | -30.0 | -15.2 |
| COC(=O)C1CCC(C#N)C(C(=O)O)C1 + O (water) → COC(=O)C1CCC(C(N)=O)C(C(=O)O)C1 | addition of water to the C≡N bond | -17.6 | -6.8 |
| COC(=O)C1CCC(C#N)C(C(=O)O)C1 + ClCl (chlorine) → COC(=O)C1CCC(C#N)C(Cl)(C(=O)O)C1 + Cl (hydrogen chloride) | chlorination of a saturated carbon | -26.6 | -25.6 |
| C=Cc1ccc(Br)cc1 + Cl (hydrogen chloride) → C=Cc1ccc(Cl)cc1 + Br (hydrogen bromide) | exchange of bromine for chlorine | 1.0 | 1.0 |
| C=Cc1ccc(Br)cc1 + ClCl (chlorine) → C=Cc1ccc(Br)c(Cl)c1 + Cl (hydrogen chloride) | chlorination of the aromatic ring | -27.2 | -26.6 |
| C=NC(=O)CC(N)=O + ClCl (chlorine) → C=NC(=O)C(Cl)C(N)=O + Cl (hydrogen chloride) | chlorination of a saturated carbon | -23.5 | -23.1 |
| C=NC(=O)CC(N)=O + C (methane) → C=NC(=O)CC + NC=O (formamide) | exchange of groups with methane | 9.4 | 6.7 |